**Calculated effects of one substituent (gas phase, 298.15 K, ±3 kJ/mol)**

Bond dissociation enthalpy

substituent: molecule | product | bond dissociation enthalpy (kJ/mol)
vinyl: C=CCCCO | C=C[CH]CCO + [H] | 360
propynyl: CC#CCCCO | CC#C[CH]CCO + [H] | 368
phenyl: OCCCc1ccccc1 | OCC[CH]c1ccccc1 + [H] | 368
ethynyl: C#CCCCO | C#C[CH]CCO + [H] | 370
formyl: O=CCCCO | O=C[CH]CCO + [H] | 378
acetyl: CC(=O)CCCO | CC(=O)[CH]CCO + [H] | 384
acetamido: CC(=O)NCCCO | CC(=O)N[CH]CCO + [H] | 385
methylthio: CSCCCO | CS[CH]CCO + [H] | 387
dimethylamino: CN(C)CCCO | CN(C)[CH]CCO + [H] | 390
hydroxy: OCCCO | O[CH]CCO + [H] | 391
mercapto: OCCCS | OCC[CH]S + [H] | 391
cyano: N#CCCCO | N#C[CH]CCO + [H] | 392
2-hydroxyethyl: OCCCCCO | OCC[CH]CCO + [H] | 404
nitro: O=[N+]([O-])CCCO | O=[N+]([O-])[CH]CCO + [H] | 405
methyl: CCCCO | C[CH]CCO + [H] | 412
hydroxymethyl: OCCCCO | OC[CH]CCO + [H] | 413
methylsulfinyl: CS(=O)CCCO | CS(=O)[CH]CCO + [H] | 413
propargyl: C#CCCCCO | C#CC[CH]CCO + [H] | 414
fluoro: OCCCF | OCC[CH]F + [H] | 418
acetoxy: CC(=O)OCCCO | CC(=O)O[CH]CCO + [H] | 421

substituent: molecule | product | bond dissociation enthalpy (kJ/mol)
acetyl: CC(=O)OCC(=O)c1cccc(C(C)=O)c1 | CC(=O)OCC(=O)c1[c]ccc(C(C)=O)c1 + [H] | 468
isopropyl: CC(=O)OCC(=O)c1cccc(C(C)C)c1 | CC(=O)OCC(=O)c1[c]ccc(C(C)C)c1 + [H] | 468
cyclopropyl: CC(=O)OCC(=O)c1cccc(C2CC2)c1 | CC(=O)OCC(=O)c1[c]ccc(C2CC2)c1 + [H] | 468
ethyl: CCc1cccc(C(=O)COC(C)=O)c1 | CCc1cc[c]c(C(=O)COC(C)=O)c1 + [H] | 468
tert-butyl: CC(=O)OCC(=O)c1cccc(C(C)(C)C)c1 | CC(=O)OCC(=O)c1[c]ccc(C(C)(C)C)c1 + [H] | 468
hydroxymethyl: CC(=O)OCC(=O)c1cccc(CO)c1 | CC(=O)OCC(=O)c1[c]ccc(CO)c1 + [H] | 468
aminomethyl: CC(=O)OCC(=O)c1cccc(CN)c1 | CC(=O)OCC(=O)c1[c]ccc(CN)c1 + [H] | 468
vinyl: C=Cc1cccc(C(=O)COC(C)=O)c1 | C=Cc1cc[c]c(C(=O)COC(C)=O)c1 + [H] | 468
carbamoyl: CC(=O)OCC(=O)c1cccc(C(N)=O)c1 | CC(=O)OCC(=O)c1[c]ccc(C(N)=O)c1 + [H] | 469
ethynyl: C#Cc1cccc(C(=O)COC(C)=O)c1 | C#Cc1cc[c]c(C(=O)COC(C)=O)c1 + [H] | 469
carboxy: CC(=O)OCC(=O)c1cccc(C(=O)O)c1 | CC(=O)OCC(=O)c1[c]ccc(C(=O)O)c1 + [H] | 469
methoxycarbonyl: COC(=O)c1cccc(C(=O)COC(C)=O)c1 | COC(=O)c1cc[c]c(C(=O)COC(C)=O)c1 + [H] | 470
trifluoromethyl: CC(=O)OCC(=O)c1cccc(C(F)(F)F)c1 | CC(=O)OCC(=O)c1[c]ccc(C(F)(F)F)c1 + [H] | 470
bromo: CC(=O)OCC(=O)c1cccc(Br)c1 | CC(=O)OCC(=O)c1[c]ccc(Br)c1 + [H] | 470
cyano: CC(=O)OCC(=O)c1cccc(C#N)c1 | CC(=O)OCC(=O)c1[c]ccc(C#N)c1 + [H] | 470
methylthio: CSc1cccc(C(=O)COC(C)=O)c1 | CSc1cc[c]c(C(=O)COC(C)=O)c1 + [H] | 470
hydroxy: CC(=O)OCC(=O)c1cccc(O)c1 | CC(=O)OCC(=O)c1[c]ccc(O)c1 + [H] | 472
dimethylamino: CC(=O)OCC(=O)c1cccc(N(C)C)c1 | CC(=O)OCC(=O)c1[c]ccc(N(C)C)c1 + [H] | 472
acetoxy: CC(=O)OCC(=O)c1cccc(OC(C)=O)c1 | CC(=O)OCC(=O)c1[c]ccc(OC(C)=O)c1 + [H] | 472
nitro: CC(=O)OCC(=O)c1cccc([N+](=O)[O-])c1 | CC(=O)OCC(=O)c1[c]ccc([N+](=O)[O-])c1 + [H] | 473

Deprotonation enthalpy

substituent: molecule | product | deprotonation enthalpy (kJ/mol)
methoxycarbonyl: COC(=O)C(Nc1ccc([N+](=O)[O-])cc1)C(=O)O | COC(=O)C(Nc1ccc([N+](=O)[O-])cc1)C(=O)[O-] | 1327
ethynyl: C#CC(Nc1ccc([N+](=O)[O-])cc1)C(=O)O | C#CC(Nc1ccc([N+](=O)[O-])cc1)C(=O)[O-] | 1331
acetamido: CC(=O)NC(Nc1ccc([N+](=O)[O-])cc1)C(=O)O | CC(=O)NC(Nc1ccc([N+](=O)[O-])cc1)C(=O)[O-] | 1335
propargyl: C#CCC(Nc1ccc([N+](=O)[O-])cc1)C(=O)O | C#CCC(Nc1ccc([N+](=O)[O-])cc1)C(=O)[O-] | 1335
methoxymethyl: COCC(Nc1ccc([N+](=O)[O-])cc1)C(=O)O | COCC(Nc1ccc([N+](=O)[O-])cc1)C(=O)[O-] | 1343
H: O=C(O)CNc1ccc([N+](=O)[O-])cc1 | O=C([O-])CNc1ccc([N+](=O)[O-])cc1 | 1351